## Calculated conformers (gas phase, atoms numbered as in the SMILES, hydrogens last, ±0.1 kcal/mol)

### CS/C=C(\O)CC(C)(C)C

| conformer | shape | energy above the lowest (kcal/mol) |
| --- | --- | --- |
| 1 | C1-S2-C3-C4 106°; C3-C4-O5-H15 1°; C3-C4-C6-C7 -97°; C4-C6-C7-C8 -58° | 0.00 |
| 2 | C1-S2-C3-C4 98°; C3-C4-O5-H15 2°; C3-C4-C6-C7 107°; C4-C6-C7-C8 -174° | 0.00 |
| 3 | C1-S2-C3-C4 -100°; C3-C4-O5-H15 -2°; C3-C4-C6-C7 -106°; C4-C6-C7-C8 -64° | 0.00 |
| 4 | C1-S2-C3-C4 99°; C3-C4-O5-H15 2°; C3-C4-C6-C7 111°; C4-C6-C7-C8 -51° | 0.03 |

### CS/C=C(\O)CCl

| conformer | shape | energy above the lowest (kcal/mol) |
| --- | --- | --- |
| 1 | C1-S2-C3-C4 -105°; C3-C4-O5-H12 1°; C3-C4-C6-Cl7 -111° | 0.00 |
| 2 | C1-S2-C3-C4 177°; C3-C4-O5-H12 -153°; C3-C4-C6-Cl7 128° | 3.17 |
| 3 | C1-S2-C3-C4 48°; C3-C4-O5-H12 159°; C3-C4-C6-Cl7 -131° | 3.65 |
| 4 | C1-S2-C3-C4 -179°; C3-C4-O5-H12 0°; C3-C4-C6-Cl7 -1° | 3.67 |
| 5 | C1-S2-C3-C4 41°; C3-C4-O5-H12 -158°; C3-C4-C6-Cl7 127° | 3.70 |